Electron affinities of radicals, calculated (gas phase, 298.15 K, ±3 kJ/mol)

radical	anion	electron affinity (kJ/mol)
COC(=O)c1cccc2c1[N]C(C(F)(F)F)=C2	COC(=O)c1cccc2cc(C(F)(F)F)[n-]c12	319
COC(=O)c1cccc2c1[N]C(C1CC1)=C2	COC(=O)c1cccc2cc(C3CC3)[n-]c12	262
COC(=O)c1cccc2c1[N]C(C=O)=C2	COC(=O)c1cccc2cc(C=O)[n-]c12	312
COC(=O)c1cccc2cc(C[O])[nH]c12	COC(=O)c1cccc2cc(C[O-])[nH]c12	254
COC(=O)c1cccc2c1[N]C(CO)=C2	COC(=O)c1cccc2cc(CO)[n-]c12	295